Geometry and vibrations (computed, gas phase, Å, at the energy minimum):

**CSC[P@@H]C(F)(F)F, C3H6F3PS**

14
CSC[P@@H]C(F)(F)F
C 0.14 2.30 0.81
F -0.41 3.06 1.77
H -0.33 -3.63 -0.29
C 0.12 -2.65 -0.15
H -1.86 1.08 0.27
P -0.64 0.60 0.79
H -0.12 0.73 -1.62
H 1.14 -0.12 -0.73
S -0.73 -1.53 -1.28
F 1.45 2.21 1.08
F 0.02 2.99 -0.34
H -0.02 -2.34 0.88
H 1.18 -2.71 -0.39
C 0.06 0.02 -0.82

Vibrational wavenumbers, cm⁻¹: 49, 50, 95, 109, 161, 199, 273, 299, 302, 442, 527, 539, 682, 708, 746, 753, 785, 850, 915, 981, 1003, 1141, 1165, 1167, 1195, 1203, 1360, 1442, 1476, 1492, 2442, 3045, 3063, 3135, 3138, 3149
Zero-point energy: 239.7 kJ/mol
Entropy at 298.15 K (vibrations below 60 cm^-1 counted as 60): 418.4 J/(mol K)
Rotational constants (GHz): 3.282, 0.646, 0.630

**C1CC[C@@H]2SC[C@@H]3OCOC[C@H]3[C@H]2C1, C11H18O2S**

32
C1CC[C@@H]2SC[C@@H]3OCOC[C@H]3[C@H]2C1
C 0.28 0.18 -0.74
O -2.82 0.32 0.55
C -3.16 -0.84 1.27
H 2.63 1.89 1.03
C 2.67 1.75 -0.06
H 3.60 -0.19 0.18
H -0.91 -1.48 -1.38
C 0.15 1.65 -0.34
H -3.12 -0.55 2.32
H 2.93 0.09 -1.43
C -0.97 -0.70 -0.60
H -0.70 -0.73 1.54
H 0.57 0.16 -1.80
S 1.54 -2.21 -0.11
C 1.44 2.39 -0.69
C -0.03 -2.61 0.74
H 1.37 3.44 -0.39
O -2.29 -1.91 1.00
H -0.49 -3.43 0.18
H 1.31 -0.19 1.11
H -0.69 2.13 -0.84
H -2.29 0.90 -1.31
H -4.16 -1.19 1.00
H 1.55 2.39 -1.78
C -0.97 -1.43 0.74
H -3.05 -0.69 -1.23
C 1.46 -0.41 0.05
H -0.05 1.72 0.74
H 0.17 -2.95 1.75
C 2.76 0.26 -0.36
C -2.34 -0.02 -0.74
H 3.58 2.26 -0.40

Vibrational wavenumbers, cm⁻¹: 71, 87, 121, 175, 192, 211, 270, 287, 315, 338, 352, 386, 396, 407, 468, 494, 498, 578, 661, 719, 762, 774, 787, 830, 857, 875, 910, 933, 958, 962, 1007, 1010, 1019, 1058, 1070, 1086, 1093, 1106, 1113, 1133, 1143, 1156, 1178, 1180, 1200, 1230, 1244, 1268, 1271, 1277, 1303, 1305, 1315, 1320, 1343, 1353, 1370, 1376, 1379, 1383, 1392, 1394, 1414, 1422, 1443, 1489, 1492, 1493, 1495, 1507, 1514, 1535, 3001, 3009, 3018, 3019, 3023, 3024, 3026, 3029, 3035, 3047, 3064, 3070, 3076, 3080, 3086, 3089, 3121, 3128
Zero-point energy: 744.7 kJ/mol
Entropy at 298.15 K (vibrations below 60 cm^-1 counted as 60): 449.9 J/(mol K)
Rotational constants (GHz): 0.952, 0.524, 0.373

**CC[C@@H](C=O)/C=C/[S@](C)=O, C7H12O2S**

22
CC[C@@H](C=O)/C=C/[S@](C)=O
C 1.32 -0.41 -0.59
C -0.02 1.39 0.53
S 2.09 -2.01 -0.49
H -1.85 2.33 1.11
H -1.53 0.84 1.95
H 1.52 -3.76 -1.95
H 0.52 -0.61 1.31
H -2.31 1.04 -1.02
H 0.05 1.87 -0.46
C 0.81 2.26 1.46
C -1.48 1.32 0.97
H 1.87 2.37 1.16
O 1.61 -2.65 0.75
C 0.62 0.04 0.45
H -3.39 0.55 0.29
O 0.38 2.80 2.45
H 1.38 -2.18 -2.77
H 0.11 -2.71 -1.61
C -2.35 0.57 -0.03
C 1.17 -2.74 -1.85
H -2.02 -0.47 -0.14
H 1.50 0.16 -1.49

Vibrational wavenumbers, cm⁻¹: 30, 53, 68, 117, 120, 144, 179, 224, 238, 272, 317, 322, 355, 409, 448, 519, 687, 692, 744, 783, 807, 839, 943, 951, 976, 991, 1004, 1041, 1097, 1121, 1139, 1165, 1210, 1284, 1292, 1313, 1330, 1339, 1385, 1416, 1422, 1454, 1472, 1494, 1508, 1513, 1671, 1780, 2924, 3006, 3035, 3043, 3055, 3092, 3113, 3122, 3142, 3151, 3160, 3168
Zero-point energy: 470.7 kJ/mol
Entropy at 298.15 K (vibrations below 60 cm^-1 counted as 60): 462.4 J/(mol K)
Rotational constants (GHz): 1.851, 0.552, 0.476

**CC[C@@H](C=O)/C=C\[S@@](C)=O, C7H12O2S**

22
CC[C@@H](C=O)/C=C\[S@@](C)=O
H 0.21 1.98 -1.05
H 2.73 -1.33 -1.58
H 1.56 0.96 1.06
H -2.75 0.63 2.63
H -2.73 0.48 0.84
H -0.17 0.71 2.67
H 0.72 -1.68 -0.17
C 0.83 0.18 0.90
O -1.40 -1.97 0.60
C 0.53 1.34 -1.87
H 0.52 -0.75 -2.41
H -0.80 -0.30 -1.35
H 1.59 1.52 -2.05
C 2.51 -0.70 -0.70
C -2.79 -0.06 1.78
C -0.14 0.06 1.81
C 1.05 -0.65 -0.33
H -3.69 -0.66 1.83
S -1.40 -1.19 1.87
C 0.26 -0.13 -1.55
H -0.02 1.64 -2.76
O 3.39 -0.10 -0.14

Vibrational wavenumbers, cm⁻¹: 30, 48, 76, 104, 138, 169, 217, 221, 230, 254, 302, 327, 375, 432, 545, 588, 676, 690, 721, 734, 788, 833, 930, 951, 972, 978, 991, 1012, 1093, 1106, 1116, 1167, 1238, 1258, 1287, 1327, 1338, 1368, 1399, 1421, 1428, 1454, 1471, 1500, 1508, 1514, 1671, 1776, 2918, 3037, 3038, 3045, 3075, 3096, 3115, 3120, 3150, 3155, 3159, 3170
Zero-point energy: 471.6 kJ/mol
Entropy at 298.15 K (vibrations below 60 cm^-1 counted as 60): 456.2 J/(mol K)
Rotational constants (GHz): 1.929, 0.651, 0.597

**C#CC#CCCCl, C6H5Cl**

12
C#CC#CCCCl
H 1.92 -0.62 -0.77
C 0.33 0.07 0.41
C 0.29 -0.03 -2.04
H -2.51 -0.23 4.33
Cl 1.30 0.05 -3.50
H -0.46 0.75 -2.11
H -0.20 -1.00 -2.04
C -1.19 -0.08 2.49
C -0.39 0.00 1.38
C -1.90 -0.16 3.47
H 1.66 1.11 -0.84
C 1.15 0.15 -0.79

Vibrational wavenumbers, cm⁻¹: 65, 67, 160, 200, 269, 325, 418, 486, 502, 630, 635, 704, 771, 800, 1022, 1055, 1163, 1178, 1273, 1311, 1367, 1483, 1500, 2120, 2309, 3060, 3103, 3104, 3168, 3464
Zero-point energy: 225.6 kJ/mol
Entropy at 298.15 K (vibrations below 60 cm^-1 counted as 60): 370.5 J/(mol K)
Rotational constants (GHz): 19.311, 0.595, 0.582

**CSC/N=C\CC1CC1, C7H13NS**

22
CSC/N=C\CC1CC1
H 1.67 1.46 1.32
H -3.90 -1.18 0.53
C 2.09 0.12 -0.30
C 1.56 -0.44 -1.58
H 1.92 1.74 -1.80
C 0.43 -0.26 1.49
C 1.13 0.78 0.66
H 1.99 -1.36 -1.96
H -2.61 0.63 1.94
H 0.50 -0.33 -1.76
H -1.32 1.65 1.30
C -1.73 0.64 1.30
N -0.81 -0.37 1.78
H 1.07 -1.04 1.89
S -2.28 0.34 -0.40
H -2.35 -1.99 0.21
C 2.41 0.80 -1.60
H -3.43 -1.58 -1.14
H 0.41 1.37 0.09
H 2.90 -0.43 0.17
C -3.07 -1.26 -0.16
H 3.42 0.72 -1.98

Vibrational wavenumbers, cm⁻¹: 36, 53, 69, 97, 141, 161, 215, 290, 312, 360, 400, 520, 600, 701, 746, 785, 804, 839, 865, 914, 922, 957, 979, 983, 1029, 1036, 1047, 1063, 1083, 1139, 1178, 1204, 1228, 1241, 1274, 1293, 1306, 1357, 1414, 1428, 1468, 1472, 1478, 1494, 1501, 1521, 1706, 3022, 3042, 3051, 3084, 3104, 3110, 3141, 3142, 3146, 3156, 3156, 3229, 3242
Zero-point energy: 498.4 kJ/mol
Entropy at 298.15 K (vibrations below 60 cm^-1 counted as 60): 432.7 J/(mol K)
Rotational constants (GHz): 2.190, 0.790, 0.677